# Computed bonds broken and formed (isolated molecules, 298.15 K, bond dissociation enthalpies in kcal/mol, from a machine-learned potential, ±0.6 kcal/mol)

NC(C(=O)NCC(F)(F)F)[N+](=O)[O-] + [H][H] (hydrogen) -> NC[N+](=O)[O-] + O=CNCC(F)(F)F: ΔH -2.6 kcal/mol
  broken: C-C in NC(C(=O)NCC(F)(F)F)[N+](=O)[O-] 71.8, H-H in [H][H] (hydrogen) 104.1
  formed: C-H in NC[N+](=O)[O-] 83.3, C-H in O=CNCC(F)(F)F 95.2